Conformers (calculated, gas phase, atoms numbered as in the SMILES, hydrogens last, from a machine-learned potential, ±0.4 kJ/mol):

CC[C@@H]1C[C@@H]1/C=C/Oc1ccccc1:

conformer  shape                                                                     energy above the lowest (kJ/mol)
1          C1-C2-C3-C4 156°; C4-C5-C6-C7 24°; C6-C7-O8-C9 -144°; C7-O8-C9-C10 -158°  0.00
2          C1-C2-C3-C4 -86°; C4-C5-C6-C7 141°; C6-C7-O8-C9 -147°; C7-O8-C9-C10 23°   0.60
3          C1-C2-C3-C4 -81°; C4-C5-C6-C7 24°; C6-C7-O8-C9 -150°; C7-O8-C9-C10 27°    1.05
4          C1-C2-C3-C4 152°; C4-C5-C6-C7 148°; C6-C7-O8-C9 -4°; C7-O8-C9-C10 96°     1.08
5          C1-C2-C3-C4 -87°; C4-C5-C6-C7 146°; C6-C7-O8-C9 -1°; C7-O8-C9-C10 90°     3.39

CC[C@@H]1C[C@@H]1/C=C\Oc1ccccc1:

conformer  shape                                                                     energy above the lowest (kJ/mol)
1          C1-C2-C3-C4 152°; C4-C5-C6-C7 149°; C6-C7-O8-C9 146°; C7-O8-C9-C10 -27°   0.00
2          C1-C2-C3-C4 153°; C4-C5-C6-C7 152°; C6-C7-O8-C9 147°; C7-O8-C9-C10 155°   0.01
3          C1-C2-C3-C4 152°; C4-C5-C6-C7 152°; C6-C7-O8-C9 142°; C7-O8-C9-C10 157°   0.10
4          C1-C2-C3-C4 -85°; C4-C5-C6-C7 -143°; C6-C7-O8-C9 147°; C7-O8-C9-C10 -26°  5.22

CC[C@@H]1C[C@H]1/C=C\Oc1ccccc1:

conformer  shape                                                                     energy above the lowest (kJ/mol)
1          C1-C2-C3-C4 151°; C4-C5-C6-C7 -151°; C6-C7-O8-C9 149°; C7-O8-C9-C10 157°  0.00
2          C1-C2-C3-C4 152°; C4-C5-C6-C7 -147°; C6-C7-O8-C9 -143°; C7-O8-C9-C10 25°  0.02
3          C1-C2-C3-C4 -84°; C4-C5-C6-C7 32°; C6-C7-O8-C9 -146°; C7-O8-C9-C10 -158°  6.68
4          C1-C2-C3-C4 -83°; C4-C5-C6-C7 -37°; C6-C7-O8-C9 145°; C7-O8-C9-C10 -23°   8.72